Tautomeric equilibria, computed (gas phase, 298.15 K, machine-learned potential, ±0.7 kcal/mol)

tautomer A: tautomer B, ΔH (A to B) (kcal/mol), ΔG (A to B) (kcal/mol), B at equilibrium (%)
- CC(=O)OCN=C(O)c1cccc(S(C)(=O)=O)c1: CC(=O)OCNC(=O)c1cccc(S(C)(=O)=O)c1, -11.5, -12.3, >99
- C=C(O)OCNC(=O)c1cccc(S(C)(=O)=O)c1: CC(=O)OCNC(=O)c1cccc(S(C)(=O)=O)c1, -27.3, -28.0, >99
- C=C(O)OCN=C(O)c1cccc(S(C)(=O)=O)c1: CC(=O)OCNC(=O)c1cccc(S(C)(=O)=O)c1, -39.5, -40.5, >99
- C=C(O)OCN=C(O)c1cccc([N+](=O)[O-])c1: CC(=O)OCNC(=O)c1cccc([N+](=O)[O-])c1, -39.1, -40.0, >99
- C=C(O)OCNC(=O)c1cccc([N+](=O)[O-])c1: CC(=O)OCNC(=O)c1cccc([N+](=O)[O-])c1, -28.1, -28.8, >99
- CC(=O)OCN=C(O)c1cccc([N+](=O)[O-])c1: CC(=O)OCNC(=O)c1cccc([N+](=O)[O-])c1, -11.4, -12.1, >99
- CC(=O)Oc1cccc(C(O)=NC=C(O)O)c1: CC(=O)Oc1cccc(C(=O)NCC(=O)O)c1, -31.9, -32.3, >99
- C=C(O)Oc1cccc(C(O)=NC=C(O)O)c1: CC(=O)Oc1cccc(C(=O)NCC(=O)O)c1, -57.0, -57.7, >99
- C=C(O)Oc1cccc(C(=O)NC=C(O)O)c1: CC(=O)Oc1cccc(C(=O)NCC(=O)O)c1, -45.2, -46.7, >99
- CC(=O)Oc1cccc(C(=O)NC=C(O)O)c1: CC(=O)Oc1cccc(C(=O)NCC(=O)O)c1, -19.3, -20.2, >99
- C=C(O)Oc1cccc(C(O)=NCC2CC2)c1: CC(=O)Oc1cccc(C(=O)NCC2CC2)c1, -39.2, -40.4, >99
- CC(=O)Oc1cccc(C(O)=NCC2CC2)c1: CC(=O)Oc1cccc(C(=O)NCC2CC2)c1, -14.0, -14.4, >99
- C=C(O)Oc1cccc(C(=O)NCC2CC2)c1: CC(=O)Oc1cccc(C(=O)NCC2CC2)c1, -24.9, -25.6, >99
- CC(=O)Oc1cccc(C(O)=NCCN)c1: CC(=O)Oc1cccc(C(=O)NCCN)c1, -10.9, -11.8, >99
- C=C(O)Oc1cccc(C(=O)NCCN)c1: CC(=O)Oc1cccc(C(=O)NCCN)c1, -25.5, -26.2, >99
- C=C(O)Oc1cccc(C(O)=NCCN)c1: CC(=O)Oc1cccc(C(=O)NCCN)c1, -35.9, -37.6, >99
- C=C(O)Oc1cccc(C(=O)NCF)c1: CC(=O)Oc1cccc(C(=O)NCF)c1, -25.4, -25.9, >99
- CC(=O)Oc1cccc(C(O)=NCF)c1: CC(=O)Oc1cccc(C(=O)NCF)c1, -11.7, -12.0, >99
- C=C(O)Oc1cccc(C(O)=NCF)c1: CC(=O)Oc1cccc(C(=O)NCF)c1, -36.0, -36.7, >99